Calculated electron affinities of radicals (gas phase, 298.15 K, ±0.5 kcal/mol)

radical: anion | electron affinity (kcal/mol)
- N#C[CH]C(N)c1ccco1: N#C[CH-]C(N)c1ccco1 | 41.6
- N#CCC([NH])c1ccco1: N#CCC([NH-])c1ccco1 | 39.3